Bond strengths, computed (isolated molecules, 298.15 K, some bonds left out, from a machine-learned potential, ±0.6 kcal/mol)

**C=CC(CN)CC(N)=O**

bond	radicals formed	bond dissociation enthalpy (kcal/mol)
N-H	C=CC(CN)CC([NH])=O + hydrogen atom, [H]	113.3
C-H	[CH]=CC(CN)CC(N)=O + hydrogen atom, [H]	110.8
C-H	C=[C]C(CN)CC(N)=O + hydrogen atom, [H]	107.4
N-H	C=CC(C[NH])CC(N)=O + hydrogen atom, [H]	100.6
C-N	C=CC(CN)C[C]=O + amino radical, [NH2]	100.2
C-C	vinyl radical, [CH]=C + NC[CH]CC(N)=O	98.8
C-H	C=CC([CH]C(N)=O)CN + hydrogen atom, [H]	96.3
C-H	C=CC([CH]N)CC(N)=O + hydrogen atom, [H]	93.1
C-C	[CH2]C(C=C)CN + N[C]=O	89.1
C-N	[CH2]C(C=C)CC(N)=O + amino radical, [NH2]	88.1
C-H	C=C[C](CN)CC(N)=O + hydrogen atom, [H]	82.5
C-C	C=C[CH]CN + [CH2]C(N)=O	74.3
C-C	C=C[CH]CC(N)=O + [CH2]N	69.0

**O=[N+]([O-])C1=CC1c1ccc([N+](=O)[O-])cc1**

bond	radicals formed	bond dissociation enthalpy (kcal/mol)
C-H	O=[N+]([O-])C1=CC1c1c[c]c([N+](=O)[O-])cc1 + hydrogen atom, [H]	115.7
C-H	O=[N+]([O-])C1=CC1c1[c]cc([N+](=O)[O-])cc1 + hydrogen atom, [H]	113.6
C-H	O=[N+]([O-])C1=[C]C1c1ccc([N+](=O)[O-])cc1 + hydrogen atom, [H]	110.9
C-C	O=[N+]([O-])C1=C[CH]1 + O=[N+]([O-])c1cc[c]cc1	96.0
C-H	O=[N+]([O-])C1=C[C]1c1ccc([N+](=O)[O-])cc1 + hydrogen atom, [H]	85.5
C-N	O=[N+]([O-])C1=CC1c1cc[c]cc1 + O=[N+][O-]	73.5
C-N	O=[N+][O-] + O=[N+]([O-])c1ccc(C2[C]=C2)cc1	57.9

**CCC(N)(O)Cc1ccc([N+](=O)[O-])cc1**

bond	radicals formed	bond dissociation enthalpy (kcal/mol)
C-H	CCC(N)(O)Cc1c[c]c([N+](=O)[O-])cc1 + hydrogen atom, [H]	115.4
C-H	CCC(N)(O)Cc1[c]cc([N+](=O)[O-])cc1 + hydrogen atom, [H]	113.5
C-C	[CH2]C(N)(O)CC + O=[N+]([O-])c1cc[c]cc1	106.1
O-H	CCC(N)([O])Cc1ccc([N+](=O)[O-])cc1 + hydrogen atom, [H]	105.2
N-H	CCC([NH])(O)Cc1ccc([N+](=O)[O-])cc1 + hydrogen atom, [H]	102.6
C-H	[CH2]CC(N)(O)Cc1ccc([N+](=O)[O-])cc1 + hydrogen atom, [H]	101.5
C-H	C[CH]C(N)(O)Cc1ccc([N+](=O)[O-])cc1 + hydrogen atom, [H]	99.5
C-O	CC[C](N)Cc1ccc([N+](=O)[O-])cc1 + hydroxyl radical, [OH]	94.9
C-C	methyl radical, [CH3] + [CH2]C(N)(O)Cc1ccc([N+](=O)[O-])cc1	91.2
C-H	CCC(N)(O)[CH]c1ccc([N+](=O)[O-])cc1 + hydrogen atom, [H]	90.0
C-N	CC[C](O)Cc1ccc([N+](=O)[O-])cc1 + amino radical, [NH2]	88.8
C-C	ethyl radical, [CH2]C + N[C](O)Cc1ccc([N+](=O)[O-])cc1	85.6
C-C	CC[C](N)O + [CH2]c1ccc([N+](=O)[O-])cc1	74.3

**Nc1ccc(CC(CO)c2ccc(F)cc2)cc1**

bond	radicals formed	bond dissociation enthalpy (kcal/mol)
C-F	Nc1ccc(CC(CO)c2cc[c]cc2)cc1 + fluorine atom, [F]	126.6
C-H	Nc1ccc(CC(CO)c2c[c]c(F)cc2)cc1 + hydrogen atom, [H]	115.1
C-H	Nc1[c]cc(CC(CO)c2ccc(F)cc2)cc1 + hydrogen atom, [H]	113.1
C-H	Nc1c[c]c(CC(CO)c2ccc(F)cc2)cc1 + hydrogen atom, [H]	112.5
C-H	Nc1ccc(CC(CO)c2[c]cc(F)cc2)cc1 + hydrogen atom, [H]	112.5
O-H	Nc1ccc(CC(C[O])c2ccc(F)cc2)cc1 + hydrogen atom, [H]	105.5
C-C	Nc1cc[c]cc1 + [CH2]C(CO)c1ccc(F)cc1	104.2
C-N	amino radical, [NH2] + OCC(Cc1cc[c]cc1)c1ccc(F)cc1	104.0
C-C	Nc1ccc(C[CH]CO)cc1 + Fc1cc[c]cc1	103.9
C-H	Nc1ccc(CC([CH]O)c2ccc(F)cc2)cc1 + hydrogen atom, [H]	95.4
C-O	[CH2]C(Cc1ccc(N)cc1)c1ccc(F)cc1 + hydroxyl radical, [OH]	94.7
C-H	Nc1ccc(C[C](CO)c2ccc(F)cc2)cc1 + hydrogen atom, [H]	90.4
N-H	[NH]c1ccc(CC(CO)c2ccc(F)cc2)cc1 + hydrogen atom, [H]	90.3
C-H	Nc1ccc([CH]C(CO)c2ccc(F)cc2)cc1 + hydrogen atom, [H]	87.8
C-C	Nc1ccc(C[CH]c2ccc(F)cc2)cc1 + [CH2]O	76.1
C-C	[CH2]c1ccc(N)cc1 + OC[CH]c1ccc(F)cc1	67.1

**CC(=O)NC1C(CCO)CSC1C**

bond	radicals formed	bond dissociation enthalpy (kcal/mol)
O-H	CC(=O)NC1C(CC[O])CSC1C + hydrogen atom, [H]	109.3
C-H	[CH2]C1SCC(CCO)C1NC(C)=O + hydrogen atom, [H]	103.3
C-H	[CH2]C(=O)NC1C(CCO)CSC1C + hydrogen atom, [H]	102.8
C-N	acetyl radical, C[C]=O + CC1SCC(CCO)C1[NH]	101.6
C-N	CC([NH])=O + CC1[CH]C(CCO)CS1	101.4
C-H	CC(=O)NC1C([CH]CO)CSC1C + hydrogen atom, [H]	101.2
C-H	CC(=O)NC1[C](CCO)CSC1C + hydrogen atom, [H]	99.8
C-H	CC(=O)NC1C(C[CH]O)CSC1C + hydrogen atom, [H]	98.5
C-O	[CH2]CC1CSC(C)C1NC(C)=O + hydroxyl radical, [OH]	98.1
C-H	CC(=O)N[C]1C(CCO)CSC1C + hydrogen atom, [H]	97.2
C-H	CC(=O)NC1C(CCO)[CH]SC1C + hydrogen atom, [H]	95.7
C-H	C[C]1SCC(CCO)C1NC(C)=O + hydrogen atom, [H]	94.5
C-C	CC(=O)NC1[CH]CSC1C + [CH2]CO	93.3
C-C	methyl radical, [CH3] + CC1SCC(CCO)C1N[C]=O	92.6
C-C	[CH2]C1CSC(C)C1NC(C)=O + [CH2]O	91.1
C-C	CC(=O)NC1[CH]SCC1CCO + methyl radical, [CH3]	82.1

**CCCC=NCC(N)=O**

bond	radicals formed	bond dissociation enthalpy (kcal/mol)
N-H	CCCC=NCC([NH])=O + hydrogen atom, [H]	115.9
C-N	CCCC=NC[C]=O + amino radical, [NH2]	102.0
C-H	[CH2]CCC=NCC(N)=O + hydrogen atom, [H]	101.6
C-H	C[CH]CC=NCC(N)=O + hydrogen atom, [H]	99.0
C-H	CCC[C]=NCC(N)=O + hydrogen atom, [H]	97.7
C-C	[CH2]CC + [CH]=NCC(N)=O	91.9
C-C	methyl radical, [CH3] + [CH2]CC=NCC(N)=O	89.8
C-H	CC[CH]C=NCC(N)=O + hydrogen atom, [H]	87.5
C-H	CCCC=N[CH]C(N)=O + hydrogen atom, [H]	84.2
C-C	[CH2]N=CCCC + N[C]=O	77.9
C-C	ethyl radical, [CH2]C + [CH2]C=NCC(N)=O	77.8
C-N	CCCC=[N] + [CH2]C(N)=O	73.6